Computed geometry (gas phase, Å, at the energy minimum)

18
C5H10F2Si
H 1.374 0.647 -2.071
H 0.283 -2.130 -1.553
H -0.154 1.700 0.243
H -1.445 -0.553 -2.371
C 0.831 1.298 0.490
F 2.022 0.358 2.292
Si 1.271 -0.039 -0.764
H -2.340 -0.695 0.552
H -3.293 -0.051 -0.899
C -0.058 -1.358 -0.860
H 0.580 1.672 2.632
H -0.160 -1.816 0.124
C -1.361 -0.780 -1.314
F -0.106 -0.117 2.126
H 2.580 -0.636 -0.438
C 0.814 0.874 1.930
C -2.386 -0.491 -0.510
H 1.546 2.117 0.392

Structure: C=CC[SiH2]CC(F)F